## Acidities of COC(=N)CS(C)(=O)=O (calculated, gas phase, 298.15 K, from a machine-learned potential, ±0.5 kcal/mol)

ion formed               atom  deprotonation enthalpy (kcal/mol)
COC(=N)[CH-]S(C)(=O)=O   C     345.7
[CH2-]S(=O)(=O)CC(=N)OC  C     359.5